Tautomeric equilibria (calculated, gas phase, 298.15 K, ±1.7 kJ/mol)

tautomer A,tautomer B,ΔH (A to B) (kJ/mol),ΔG (A to B) (kJ/mol),B at equilibrium (%)
O=C=CCc1ccco1,OC#CCc1ccco1,129,124,<1